Calculated conformers (gas phase, atoms numbered as in the SMILES, hydrogens last, ±0.4 kJ/mol):

**CC(C)ONc1ccccc1**

conformer: shape | ΔE (kJ/mol)
1: C1-C2-O4-N5 -70°; C2-O4-N5-C6 -118°; O4-N5-C6-C7 27° | 0.0
2: C1-C2-O4-N5 -62°; C2-O4-N5-C6 127°; O4-N5-C6-C7 161° | 3.5

**CC(C)ONc1ccnnc1[C@@H](O)c1ccc(C(=O)O)cc1**

1: C1-C2-O4-N5 170°; C2-O4-N5-C6 126°; O4-N5-C6-C7 -17°; N10-C11-C12-O13 -5°; C11-C12-O13-H34 3°; hydrogen bond O13-H···N10 1.92 Å | 0.0
2: C1-C2-O4-N5 -68°; C2-O4-N5-C6 126°; O4-N5-C6-C7 -16°; N10-C11-C12-O13 -6°; C11-C12-O13-H34 4°; hydrogen bond O13-H···N10 1.92 Å | 0.5
3: C1-C2-O4-N5 -65°; C2-O4-N5-C6 126°; O4-N5-C6-C7 -16°; N10-C11-C12-O13 128°; C11-C12-O13-H34 -70°; hydrogen bond N5-H···O13 2.14 Å | 1.8
4: C1-C2-O4-N5 -63°; C2-O4-N5-C6 124°; O4-N5-C6-C7 -15°; N10-C11-C12-O13 133°; C11-C12-O13-H34 -169°; hydrogen bond N5-H···O13 2.07 Å | 7.5

**CC(C)ONc1nnc(NC(=O)[C@@H]2C[C@@H]3CCCNCC[C@H]3C2)s1**

1: C1-C2-O4-N5 170°; C2-O4-N5-C6 -124°; O4-N5-C6-N7 -145°; N8-C9-N10-C11 -178°; C9-N10-C11-O12 -2° | 0.0
2: C1-C2-O4-N5 171°; C2-O4-N5-C6 133°; O4-N5-C6-N7 140°; N8-C9-N10-C11 176°; C9-N10-C11-O12 1° | 3.2
3: C1-C2-O4-N5 172°; C2-O4-N5-C6 132°; O4-N5-C6-N7 147°; N8-C9-N10-C11 -180°; C9-N10-C11-O12 0° | 5.0
4: C1-C2-O4-N5 169°; C2-O4-N5-C6 -122°; O4-N5-C6-N7 -150°; N8-C9-N10-C11 -180°; C9-N10-C11-O12 0° | 5.7
5: C1-C2-O4-N5 71°; C2-O4-N5-C6 100°; O4-N5-C6-N7 -29°; N8-C9-N10-C11 180°; C9-N10-C11-O12 -1° | 16.9

**CC(C)ONc1nnc(NC(=O)[C@@H]2C[C@H]3CCCNCC[C@H]3C2)s1**

1: C1-C2-O4-N5 -169°; C2-O4-N5-C6 125°; O4-N5-C6-N7 143°; N8-C9-N10-C11 177°; C9-N10-C11-O12 2° | 0.0
2: C1-C2-O4-N5 -174°; C2-O4-N5-C6 -118°; O4-N5-C6-N7 27°; N8-C9-N10-C11 179°; C9-N10-C11-O12 -1° | 17.1
3: C1-C2-O4-N5 70°; C2-O4-N5-C6 119°; O4-N5-C6-N7 151°; N8-C9-N10-C11 -180°; C9-N10-C11-O12 0° | 28.1
4: C1-C2-O4-N5 -68°; C2-O4-N5-C6 115°; O4-N5-C6-N7 38°; N8-C9-N10-C11 -176°; C9-N10-C11-O12 -3° | 29.2
5: C1-C2-O4-N5 -65°; C2-O4-N5-C6 134°; O4-N5-C6-N7 138°; N8-C9-N10-C11 176°; C9-N10-C11-O12 3° | 29.4

**CC(C)ONc1nnc(NC(=O)[C@H]2C[C@H]3CCCNCC[C@H]3C2)s1**

1: C1-C2-O4-N5 -168°; C2-O4-N5-C6 122°; O4-N5-C6-N7 148°; N8-C9-N10-C11 178°; C9-N10-C11-O12 1° | 0.0
2: C1-C2-O4-N5 -68°; C2-O4-N5-C6 -66°; O4-N5-C6-N7 138°; N8-C9-N10-C11 178°; C9-N10-C11-O12 1° | 11.3
3: C1-C2-O4-N5 -168°; C2-O4-N5-C6 100°; O4-N5-C6-N7 -30°; N8-C9-N10-C11 178°; C9-N10-C11-O12 1° | 12.0
4: C1-C2-O4-N5 -167°; C2-O4-N5-C6 100°; O4-N5-C6-N7 -30°; N8-C9-N10-C11 177°; C9-N10-C11-O12 1° | 16.5
5: C1-C2-O4-N5 -65°; C2-O4-N5-C6 117°; O4-N5-C6-N7 -29°; N8-C9-N10-C11 178°; C9-N10-C11-O12 -1° | 17.6

**CC(C)ONc1nnns1**

1: C1-C2-O4-N5 -68°; C2-O4-N5-C6 128°; O4-N5-C6-N7 156° | 0.0
2: C1-C2-O4-N5 -170°; C2-O4-N5-C6 123°; O4-N5-C6-N7 160° | 0.8
3: C1-C2-O4-N5 63°; C2-O4-N5-C6 129°; O4-N5-C6-N7 158° | 3.0
4: C1-C2-O4-N5 71°; C2-O4-N5-C6 99°; O4-N5-C6-N7 -27° | 13.0
5: C1-C2-O4-N5 -63°; C2-O4-N5-C6 117°; O4-N5-C6-N7 -27° | 17.5